## Enthalpies of isomers (computed, gas phase, 298.15 K)

### C8H15NO (±0.2 kcal/mol)

isomer: ΔH relative to the lowest isomer listed (kcal/mol)
- C=C(C)C/C(=N\O)C(C)C: 0.0
- C=C(C)C/C(=N/O)C(C)C: 0.3

### C14H10O2 (±0.7 kcal/mol)

- Oc1ccc2cc(-c3ccccc3)oc2c1: 0.0
- Oc1cc2ccc(-c3ccccc3)cc2o1: 1.0
- c1ccc(-c2ccc(-c3ccco3)o2)cc1: 21.7
- C#Cc1ccc2cccc(OC(C)=O)c2c1: 24.6

### C9H16N2O (±0.2 kcal/mol)

- CC[C@H]1CC[C@@H](OC)N(C#N)C1: 0.0
- CC[C@H]1CC[C@H](OC)N(C#N)C1: 1.0